Conformers of C#Cc1cccc(/C=C\C(=O)O)c1, calculated (gas phase, atoms numbered as in the SMILES, hydrogens last, from a machine-learned potential, ±0.1 kcal/mol)

conformer,shape,relative energy (kcal/mol)
1,C6-C7-C8-C9 -28°; C8-C9-C10-O11 -1°; C9-C10-O12-H20 179°,0.00
2,C6-C7-C8-C9 148°; C8-C9-C10-O11 -5°; C9-C10-O12-H20 178°,0.31
3,C6-C7-C8-C9 138°; C8-C9-C10-O11 159°; C9-C10-O12-H20 -179°,1.03
4,C6-C7-C8-C9 -45°; C8-C9-C10-O11 162°; C9-C10-O12-H20 -178°,1.11
5,C6-C7-C8-C9 44°; C8-C9-C10-O11 -152°; C9-C10-O12-H20 -3°,3.53